Enthalpies of isomers, computed (isolated molecules, 298.15 K)

C7H13F (±0.18 kcal/mol)

isomer	relative enthalpy (kcal/mol)
CC[C@H]1CC[C@H]1CF	1.6
CC[C@H]1CC[C@@H]1CF	0.0

C18H25NO2S (±0.3 kcal/mol)

isomer	relative enthalpy (kcal/mol)
O=S(=O)([C@H]1CC[C@H]2CCC[C@H]2C1)[C@@H]1CCc2cccnc2C1	3.4
O=S(=O)([C@H]1CC[C@H]2CCC[C@@H]2C1)[C@@H]1CCc2cccnc2C1	1.8
O=S(=O)([C@H]1CC[C@@H]2CCC[C@@H]2C1)[C@@H]1CCc2cccnc2C1	0.6
O=S(=O)([C@H]1CC[C@@H]2CCC[C@H]2C1)[C@@H]1CCc2cccnc2C1	0.0

C11H16N2 (±0.2 kcal/mol)

isomer	relative enthalpy (kcal/mol)
CN(C)[C@H]1C[C@H]1c1ccc(N)cc1	0.7
CN(C)[C@H]1C[C@@H]1c1ccc(N)cc1	0.0

C14H16O3 (±0.3 kcal/mol)

isomer	relative enthalpy (kcal/mol)
Cc1ccc(C[C@H](O)[C@H](O)c2ccco2)cc1	0.4
Cc1ccc(C[C@H](O)[C@@H](O)c2ccco2)cc1	0.0

C8H9F6NOS (±0.3 kcal/mol)

isomer	relative enthalpy (kcal/mol)
FC(F)[C@]1(F)CC[C@H]2SCN[C@@]21OC(F)(F)F	9.7
FC(F)[C@]1(F)CC[C@@H]2SCN[C@]21OC(F)(F)F	9.4
FC(F)[C@]1(F)CC[C@@H]2SCN[C@@]21OC(F)(F)F	1.5
FC(F)[C@]1(F)CC[C@H]2SCN[C@]21OC(F)(F)F	0.0

C10H12O2S (±0.6 kcal/mol)

isomer	relative enthalpy (kcal/mol)
C#CC/C=C/C=C/C=C/S(C)(=O)=O	89.2
C#CC[C@H](C=C)S/C=C\OC(C)=O	73.3
C#CC/C=C/S[C@H](C=C)CC(=O)O	65.0
CC#CC[C@H](O)[C@@H](O)c1cccs1	51.1
C=C(C)CC(=S)OCc1ccco1	46.7
C=C[C@H](c1ccccc1)S(C)(=O)=O	28.4
C/C(=C\S(C)(=O)=O)c1ccccc1	27.3
CCCOC(=O)/C=C/c1cccs1	14.7
COc1ccc(CSC(C)=O)cc1	13.7
Cc1ccc(CSC(=O)CO)cc1	7.0
CSCC(=O)OCc1ccccc1	6.0
CC(=O)OCCc1cccc(S)c1	0.0

C13H13NO3 (±0.7 kcal/mol)

isomer	relative enthalpy (kcal/mol)
C=C/C=C/[C@H](OC=C)c1ccc([N+](=O)[O-])cc1	115.5
CC(C)c1ccc(-c2ccc([N+](=O)[O-])cc2)o1	73.3
COCCOC(=O)/C=C/c1ccc(C#N)cc1	32.0
CC(=O)O[C@H](CC=O)Cc1ccc(C#N)cc1	8.6
CNc1c(C(=O)O)ccc2cc(OC)ccc12	0.0

C11H22N2O (±0.2 kcal/mol)

isomer	relative enthalpy (kcal/mol)
CN[C@H]1CC[C@H]2CCNCO[C@H]2CC1	2.8
CN[C@H]1CC[C@@H]2CCNCO[C@@H]2CC1	1.1
CN[C@H]1CC[C@@H]2CCNCO[C@H]2CC1	0.0
CN[C@H]1CC[C@H]2CCNCO[C@@H]2CC1	0.0